Bonds broken and formed, calculated (gas phase, 298.15 K, bond dissociation enthalpies in kJ/mol, ±2 kJ/mol)

CC(CCC1CC1)S(C)(=O)=O + CCl (chloromethane) → C (methane) + CC(CCC1CC1)S(=O)(=O)CCl; broken H-C in CC(CCC1CC1)S(C)(=O)=O 435.9, C-Cl in CCl (chloromethane) 349.7; formed H-C in C (methane) 438.0, C-Cl in CC(CCC1CC1)S(=O)(=O)CCl 345.7; ΔH 785.6 - 783.7 = 1.9 kJ/mol